# Calculated bond lengths and angles of CS(=O)(=O)[C@@H]1C[C@H](O)CCN1 (isolated molecules, atoms numbered as in the SMILES, hydrogens last)

bond: length (Å)
C1-S2: 1.765
S2=O3: 1.434
S2=O4: 1.437
S2-C5: 1.790
C5-C6: 1.521
C6-C7: 1.524
C7-O8: 1.418
C7-C9: 1.515
C9-C10: 1.519
C10-N11: 1.464
N11-C5: 1.448
C1-H12: 1.085
C1-H13: 1.086
C1-H14: 1.087
C5-H15: 1.103
C6-H16: 1.091
C6-H17: 1.091
C7-H18: 1.098
O8-H19: 0.959
C9-H20: 1.091
C9-H21: 1.089
C10-H22: 1.099
C10-H23: 1.088
N11-H24: 1.013

angle: value (degrees)
C1-S2-O3: 108.9
C1-S2-O4: 107.7
C1-S2-C5: 105.0
O3-S2-O4: 120.2
O3-S2-C5: 107.7
O4-S2-C5: 106.3
S2-C5-C6: 112.6
S2-C5-N11: 108.6
C6-C5-N11: 110.7
C5-C6-C7: 109.5
C6-C7-O8: 111.5
C6-C7-C9: 110.0
O8-C7-C9: 107.5
C7-C9-C10: 110.3